Heats of reaction (calculated, isolated molecules, 298.15 K, machine-learned potential, ±0.7 kcal/mol)

reaction                                                                                 type                                             reaction enthalpy (kcal/mol)  ΔG (kcal/mol)
N=C(N)CF + methane (C) = CC(=N)N + fluoromethane (CF)                                    exchange of groups with methane                  3.4                           2.0
N=C(N)CF + methane (C) = CCF + N=CN                                                      exchange of groups with methane                  4.4                           2.6
CN(C)c1ncccc1S + chlorine (ClCl) = CN(CCl)c1ncccc1S + hydrogen chloride (Cl)             chlorination of a saturated carbon               -31.9                         -31.5
CN(C)c1ncccc1S + nitric acid (O[N+](=O)[O-]) = CN(C)c1nccc([N+](=O)[O-])c1S + water (O)  nitration of the aromatic ring with nitric acid  -24.3                         -23.0
FC(F)(F)OCc1nnns1 + chlorine (ClCl) = FC(F)(F)OC(Cl)c1nnns1 + hydrogen chloride (Cl)     chlorination of a saturated carbon               -24.8                         -24.0
FC(F)(F)OCc1nnns1 + methane (C) = COC(F)(F)F + Cc1nnns1                                  exchange of groups with methane                  -0.7                          -3.7